Relaxed molecules: calculated positions (Å); atoms in the order of the SMILES, hydrogens last

**C=C[C@H](S/C=C\[SiH3])c1ccco1**

| atom | x (Å) | y (Å) | z (Å) |
| --- | --- | --- | --- |
| C1 | 0.942 | 1.317 | -2.037 |
| C2 | -0.342 | 1.247 | -1.696 |
| C3 | -0.892 | 1.129 | -0.299 |
| S4 | 0.369 | 1.084 | 1.024 |
| C5 | 1.088 | -0.488 | 0.760 |
| C6 | 2.356 | -0.762 | 1.102 |
| Si7 | 3.564 | 0.507 | 1.725 |
| C8 | -1.842 | -0.009 | -0.194 |
| C9 | -2.019 | -1.138 | -0.930 |
| C10 | -3.080 | -1.864 | -0.299 |
| C11 | -3.460 | -1.120 | 0.766 |
| O12 | -2.718 | 0.017 | 0.846 |
| H13 | 1.224 | 1.415 | -3.075 |
| H14 | 1.731 | 1.283 | -1.299 |
| H15 | -1.104 | 1.280 | -2.467 |
| H16 | -1.441 | 2.044 | -0.059 |
| H17 | 0.417 | -1.240 | 0.359 |
| H18 | 2.674 | -1.793 | 0.986 |
| H19 | 3.734 | 1.574 | 0.717 |
| H20 | 3.109 | 1.125 | 2.986 |
| H21 | 4.866 | -0.148 | 1.962 |
| H22 | -1.464 | -1.411 | -1.810 |
| H23 | -3.500 | -2.807 | -0.599 |
| H24 | -4.207 | -1.245 | 1.528 |

**Nc1ccc(CC[SiH3])cc1**

| atom | x (Å) | y (Å) | z (Å) |
| --- | --- | --- | --- |
| N1 | -2.054 | 3.018 | 1.237 |
| C2 | -1.452 | 1.924 | 0.608 |
| C3 | -0.540 | 2.114 | -0.433 |
| C4 | 0.009 | 1.025 | -1.094 |
| C5 | -0.329 | -0.284 | -0.748 |
| C6 | 0.325 | -1.455 | -1.430 |
| C7 | 1.780 | -1.660 | -0.979 |
| Si8 | 1.987 | -1.897 | 0.870 |
| C9 | -1.244 | -0.462 | 0.286 |
| C10 | -1.800 | 0.620 | 0.958 |
| H11 | -2.374 | 2.827 | 2.172 |
| H12 | -1.503 | 3.860 | 1.209 |
| H13 | -0.267 | 3.120 | -0.726 |
| H14 | 0.715 | 1.199 | -1.897 |
| H15 | -0.250 | -2.357 | -1.215 |
| H16 | 0.298 | -1.313 | -2.512 |
| H17 | 2.386 | -0.803 | -1.285 |
| H18 | 2.204 | -2.532 | -1.485 |
| H19 | 3.358 | -2.374 | 1.157 |
| H20 | 1.027 | -2.915 | 1.353 |
| H21 | 1.763 | -0.646 | 1.620 |
| H22 | -1.528 | -1.465 | 0.578 |
| H23 | -2.513 | 0.453 | 1.755 |